**Isomers (computed, isolated molecules, 298.15 K)**

C8H7NO2 (±0.9 kJ/mol)

isomer: ΔH relative to the lowest isomer listed (kJ/mol)
C#CC[C@@H](O)/C=C\C(=O)C#N: 15
C#CC[C@@H](O)/C=C/C(=O)C#N: 0

C3H4F3N (±1.4 kJ/mol)

FC(F)(F)N1CC1: 67
N=CCC(F)(F)F: 0

C11H13NO2 (±1 kJ/mol)

CO/C(CC=O)=N\Cc1ccccc1: 18
CO/C(CC=O)=N/Cc1ccccc1: 0

C6H8N2O3 (±0.9 kJ/mol)

OCCc1coc(/C=N\O)n1: 5
OCCc1coc(/C=N/O)n1: 0

C9H12N2 (±0.9 kJ/mol)

C/C(=C/c1ccncc1)CN: 3
C/C(=C\c1ccncc1)CN: 0

C8H10O3S (±2 kJ/mol)

CS[C@@]1(C#CC(=O)O)CCOC1: 138
COC(=O)c1sc(C)cc1OC: 0

C13H17P (±1 kJ/mol)

C=C(/C=C\P(C)C)c1ccc(C)cc1: 14
C=C(/C=C/P(C)C)c1ccc(C)cc1: 0

C6H9N (±0.7 kJ/mol)

C#CC/N=C\CC: 17
C#CC/N=C/CC: 0